## Conformers (computed, isolated molecules, atoms numbered as in the SMILES, hydrogens last, ±0.1 kcal/mol)

### NC(=O)[C@H](C=O)/C=C\[C@H]1CO1

conformer	shape	energy above the lowest (kcal/mol)
1	H12-N1-C2-O3 -11°; N1-C2-C4-C5 -57°; C2-C4-C5-O6 55°; C2-C4-C7-C8 -162°; C7-C8-C9-C10 -91°; hydrogen bond N1-H···O6 2.11 Å	0.00
2	H12-N1-C2-O3 7°; N1-C2-C4-C5 -150°; C2-C4-C5-O6 -135°; C2-C4-C7-C8 -95°; C7-C8-C9-C10 -57°; hydrogen bond N1-H···O11 2.04 Å	0.07
3	H12-N1-C2-O3 163°; N1-C2-C4-C5 36°; C2-C4-C5-O6 -26°; C2-C4-C7-C8 -135°; C7-C8-C9-C10 -102°; hydrogen bond N1-H···O6 1.99 Å	0.98

### C=CC(=C)/C=C/C#N

conformer	shape	energy above the lowest (kcal/mol)
1	C1-C2-C3-C4 44°; C2-C3-C5-C6 7°	0.00
2	C1-C2-C3-C4 -174°; C2-C3-C5-C6 -140°	0.29
3	C1-C2-C3-C4 153°; C2-C3-C5-C6 -20°	0.71
4	C1-C2-C3-C4 -33°; C2-C3-C5-C6 146°	2.77

### CO[C@]12N[C@@]1(N)CC[C@@H]2NC(=O)Nc1cc(C)c(Cl)cc1C(C)=O

conformer	shape	energy above the lowest (kcal/mol)
1	C1-O2-C3-N4 -69°; N4-C5-N6-H29 -45°; C8-C9-N10-C11 79°; C9-N10-C11-O12 -10°; N10-C11-N13-C14 179°; hydrogen bond N13-H···O24 1.77 Å	0.00
2	C1-O2-C3-N4 -70°; N4-C5-N6-H29 -152°; C8-C9-N10-C11 78°; C9-N10-C11-O12 -11°; N10-C11-N13-C14 178°; hydrogen bond N13-H···O24 1.77 Å	0.55
3	C1-O2-C3-N4 -67°; N4-C5-N6-H29 -47°; C8-C9-N10-C11 156°; C9-N10-C11-O12 -17°; N10-C11-N13-C14 180°; hydrogen bond N13-H···O24 1.77 Å	0.69
4	C1-O2-C3-N4 -66°; N4-C5-N6-H29 -179°; C8-C9-N10-C11 79°; C9-N10-C11-O12 -11°; N10-C11-N13-C14 180°; hydrogen bond N13-H···O24 1.77 Å	3.80
5	C1-O2-C3-N4 110°; N4-C5-N6-H29 -163°; C8-C9-N10-C11 73°; C9-N10-C11-O12 -12°; N10-C11-N13-C14 180°; hydrogen bond N13-H···O24 1.78 Å	6.92

### O=C(O)CNC(=S)NCCl

conformer	shape	energy above the lowest (kcal/mol)
1	O1-C2-O3-H11 1°; O1-C2-C4-N5 -16°; C2-C4-N5-C6 -76°; C4-N5-C6-S7 -7°; N5-C6-N8-C9 5°	0.00
2	O1-C2-O3-H11 0°; O1-C2-C4-N5 5°; C2-C4-N5-C6 93°; C4-N5-C6-S7 16°; N5-C6-N8-C9 17°	0.42
3	O1-C2-O3-H11 1°; O1-C2-C4-N5 171°; C2-C4-N5-C6 178°; C4-N5-C6-S7 3°; N5-C6-N8-C9 -2°	1.27
4	O1-C2-O3-H11 0°; O1-C2-C4-N5 -2°; C2-C4-N5-C6 176°; C4-N5-C6-S7 2°; N5-C6-N8-C9 -174°	1.28
5	O1-C2-O3-H11 3°; O1-C2-C4-N5 -163°; C2-C4-N5-C6 73°; C4-N5-C6-S7 2°; N5-C6-N8-C9 8°	1.51